Relaxed molecules, calculated positions (Å). Atoms in no particular order

24
C9H13NO
H 0.909 4.166 -1.608
H -0.979 -1.407 1.644
H -2.919 -0.367 0.625
H -0.925 -3.126 1.285
C 1.153 -0.714 -0.006
C -2.799 -1.044 -0.211
C -0.799 -2.133 0.848
H 0.509 4.945 -0.074
H -1.716 -2.597 -1.100
N 0.996 1.679 -0.202
O -0.867 2.845 0.354
C -1.816 -1.942 -0.242
H -0.546 0.486 0.475
C 1.387 -3.120 0.220
H 2.170 -0.691 -0.385
H 2.400 -3.056 -0.154
H 1.936 1.735 -0.552
C 0.621 -2.025 0.348
H 2.044 4.065 -0.257
C 0.989 4.083 -0.525
C 0.472 0.433 0.121
H -3.505 -0.958 -1.024
C 0.270 2.838 -0.072
H 1.016 -4.098 0.491

Bonds of each atom but hydrogen, with their lengths:
C5: H15 1.086, C18 1.458, C21 1.340
C6: H3 1.082, C12 1.332, H22 1.080
C7: H2 1.092, H4 1.092, C12 1.503, C18 1.509
N10: H17 1.005, C21 1.390, C23 1.374
O11: C23 1.214
C12: C6 1.332, C7 1.503, H9 1.084
C14: H16 1.082, C18 1.342, H24 1.081
C18: C5 1.458, C7 1.509, C14 1.342
C20: H1 1.089, H8 1.085, H19 1.089, C23 1.507
C21: C5 1.340, N10 1.390, H13 1.079
C23: N10 1.374, O11 1.214, C20 1.507

Double bonds: C5=C21, C6=C12, O11=C23, C14=C18

SMILES: C=CCC(=C)/C=C/NC(C)=O

Atoms in the order of the SMILES: C6, C12, C7, C18, C14, C5, C21, N10, C23, C20, O11

---

12
C4H4O4
C -0.903 0.067 -0.266
H 1.646 0.954 0.776
H -1.882 -0.379 -0.386
O -0.884 1.414 0.146
H -1.168 0.249 1.913
O 1.125 0.258 -1.542
C -0.478 0.440 1.100
O 1.338 -0.011 2.532
H 0.413 -1.680 -2.549
C 0.109 -0.327 -1.298
O -0.281 -1.456 -1.916
C 0.966 0.469 1.489

Bonds of each atom but hydrogen, with their lengths:
C1: H3 1.082, O4 1.409, C7 1.478, C10 1.498
O4: C1 1.409, C7 1.423
O6: C10 1.198
C7: C1 1.478, O4 1.423, H5 1.083, C12 1.496
O8: C12 1.207
C10: C1 1.498, O6 1.198, O11 1.345
O11: H9 0.966, C10 1.345
C12: H2 1.098, C7 1.496, O8 1.207

Double bonds: O6=C10, O8=C12

SMILES: O=C[C@H]1O[C@H]1C(=O)O

Atoms in the order of the SMILES: O8, C12, C7, O4, C1, C10, O6, O11